Bonds broken and formed (calculated, isolated molecules, 298.15 K, bond dissociation enthalpies in kcal/mol, from a machine-learned potential, ±0.5 kcal/mol):

CC(=O)OCC=CC(=O)O + Cl -> CC(=O)OCl + CC=CC(=O)O: ΔH 41.5 kcal/mol
  broken: O-C in CC(=O)OCC=CC(=O)O 71.4, Cl-H in Cl 103.0
  formed: O-Cl in CC(=O)OCl 47.0, C-H in CC=CC(=O)O 85.9

CC(=O)OCC=CC(C)(C)C + OO -> CC(=O)OO + CC(C)(C)C=CCO: ΔH -1.2 kcal/mol
  broken: O-C in CC(=O)OCC=CC(C)(C)C 74.4, O-O in OO 50.1
  formed: O-O in CC(=O)OO 45.8, C-O in CC(C)(C)C=CCO 79.9